**Bonds broken and formed, computed (isolated molecules, 298.15 K, bond dissociation enthalpies in kcal/mol, ±0.5 kcal/mol)**

CCc1nc(C=O)co1 + water, O -> ethanol, CCO + O=Cc1cocn1
Broken: C-C in CCc1nc(C=O)co1 113.4, O-H in water, O 118.6
Formed: C-O in ethanol, CCO 93.9, C-H in O=Cc1cocn1 119.6
ΔH = 232.0 - 213.5 = 18.5 kcal/mol

CCc1nc(CO)co1 + chlorine, ClCl -> hydrogen chloride, Cl + CCc1nc(CO)c(Cl)o1
Broken: H-C in CCc1nc(CO)co1 121.2, Cl-Cl in chlorine, ClCl 57.8
Formed: H-Cl in hydrogen chloride, Cl 103.0, C-Cl in CCc1nc(CO)c(Cl)o1 101.8
ΔH = 179.0 - 204.8 = -25.8 kcal/mol

CCc1nc(Cc2ccccc2)co1 + chlorine, ClCl -> CCc1nc(Cl)co1 + chloromethylbenzene, ClCc1ccccc1
Broken: C-C in CCc1nc(Cc2ccccc2)co1 98.7, Cl-Cl in chlorine, ClCl 57.8
Formed: C-Cl in CCc1nc(Cl)co1 100.0, C-Cl in chloromethylbenzene, ClCc1ccccc1 71.6
ΔH = 156.5 - 171.6 = -15.1 kcal/mol

CCc1nc(Cl)co1 + hydrogen peroxide, OO -> methanol, CO + OCc1nc(Cl)co1
Broken: C-C in CCc1nc(Cl)co1 77.8, O-O in hydrogen peroxide, OO 50.1
Formed: C-O in methanol, CO 91.8, C-O in OCc1nc(Cl)co1 80.3
ΔH = 127.9 - 172.1 = -44.2 kcal/mol

CCc1nc(F)co1 + chlorine, ClCl -> chloromethane, CCl + Fc1coc(CCl)n1
Broken: C-C in CCc1nc(F)co1 77.0, Cl-Cl in chlorine, ClCl 57.8
Formed: C-Cl in chloromethane, CCl 83.6, C-Cl in Fc1coc(CCl)n1 67.6
ΔH = 134.8 - 151.2 = -16.4 kcal/mol

CCc1nc(N)co1 + chlorine, ClCl -> Nc1coc(Cl)n1 + chloroethane, CCCl
Broken: C-C in CCc1nc(N)co1 112.0, Cl-Cl in chlorine, ClCl 57.8
Formed: C-Cl in Nc1coc(Cl)n1 99.7, C-Cl in chloroethane, CCCl 84.7
ΔH = 169.8 - 184.4 = -14.6 kcal/mol